Bond strengths (computed, isolated molecules, 298.15 K, ±2 kJ/mol):

**N#CCOC(=O)c1ccccc1**

bond: radicals formed | bond dissociation enthalpy (kJ/mol)
C-O: [CH2]C#N + [O]C(=O)c1ccccc1 | 321
C-H: N#C[CH]OC(=O)c1ccccc1 + [H] (hydrogen atom) | 377
C-O: N#CC[O] + O=[C]c1ccccc1 | 421
C-C: N#CCO[C]=O + [c]1ccccc1 (phenyl radical) | 460
C-H: N#CCOC(=O)c1cc[c]cc1 + [H] (hydrogen atom) | 473
C-H: N#CCOC(=O)c1c[c]ccc1 + [H] (hydrogen atom) | 474
C-H: N#CCOC(=O)c1[c]cccc1 + [H] (hydrogen atom) | 477
C-C: [C]#N + [CH2]OC(=O)c1ccccc1 | 478

**N#Cc1cccc(C(=O)OCBr)c1**

C-Br: [CH2]OC(=O)c1cccc(C#N)c1 + [Br] (bromine atom) | 283
C-O: N#Cc1cccc(C([O])=O)c1 + [CH2]Br | 366
C-O: N#Cc1cccc([C]=O)c1 + [O]CBr | 407
C-H: N#Cc1cccc(C(=O)O[CH]Br)c1 + [H] (hydrogen atom) | 416
C-C: N#Cc1c[c]ccc1 + O=[C]OCBr | 452
C-H: N#Cc1c[c]cc(C(=O)OCBr)c1 + [H] (hydrogen atom) | 477
C-H: N#Cc1[c]ccc(C(=O)OCBr)c1 + [H] (hydrogen atom) | 480
C-H: N#Cc1cc[c]c(C(=O)OCBr)c1 + [H] (hydrogen atom) | 483
C-H: N#Cc1[c]c(C(=O)OCBr)ccc1 + [H] (hydrogen atom) | 484
C-C: [C]#N + O=C(OCBr)c1c[c]ccc1 | 555

**N#Cc1cccc(C(=O)OCC(F)(F)F)c1**

C-O: N#Cc1cccc(C([O])=O)c1 + [CH2]C(F)(F)F | 371
C-C: [CH2]OC(=O)c1cccc(C#N)c1 + F[C](F)F | 401
C-H: N#Cc1cccc(C(=O)O[CH]C(F)(F)F)c1 + [H] (hydrogen atom) | 419
C-O: N#Cc1cccc([C]=O)c1 + [O]CC(F)(F)F | 421
C-C: N#Cc1c[c]ccc1 + O=[C]OCC(F)(F)F | 454
C-H: N#Cc1c[c]cc(C(=O)OCC(F)(F)F)c1 + [H] (hydrogen atom) | 477
C-H: N#Cc1cc[c]c(C(=O)OCC(F)(F)F)c1 + [H] (hydrogen atom) | 479
C-H: N#Cc1[c]ccc(C(=O)OCC(F)(F)F)c1 + [H] (hydrogen atom) | 480
C-H: N#Cc1[c]c(C(=O)OCC(F)(F)F)ccc1 + [H] (hydrogen atom) | 485
C-F: N#Cc1cccc(C(=O)OC[C](F)F)c1 + [F] (fluorine atom) | 530
C-C: [C]#N + O=C(OCC(F)(F)F)c1c[c]ccc1 | 555

**N#Cc1cccc(C(=O)OCC(N)=O)c1**

C-C: [CH2]OC(=O)c1cccc(C#N)c1 + N[C]=O | 355
C-O: N#Cc1cccc(C([O])=O)c1 + [CH2]C(N)=O | 357
C-H: N#Cc1cccc(C(=O)O[CH]C(N)=O)c1 + [H] (hydrogen atom) | 389
C-O: N#Cc1cccc([C]=O)c1 + NC(=O)C[O] | 412
C-N: N#Cc1cccc(C(=O)OC[C]=O)c1 + [NH2] (amino radical) | 416
C-C: N#Cc1c[c]ccc1 + NC(=O)CO[C]=O | 448
N-H: N#Cc1cccc(C(=O)OCC([NH])=O)c1 + [H] (hydrogen atom) | 472
C-H: N#Cc1c[c]cc(C(=O)OCC(N)=O)c1 + [H] (hydrogen atom) | 476
C-H: N#Cc1[c]c(C(=O)OCC(N)=O)ccc1 + [H] (hydrogen atom) | 479
C-H: N#Cc1cc[c]c(C(=O)OCC(N)=O)c1 + [H] (hydrogen atom) | 479
C-H: N#Cc1[c]ccc(C(=O)OCC(N)=O)c1 + [H] (hydrogen atom) | 480
C-C: [C]#N + NC(=O)COC(=O)c1c[c]ccc1 | 555

**N#Cc1cccc(C(=O)OCC2CC2)c1**

C-O: N#Cc1cccc(C([O])=O)c1 + [CH2]C1CC1 | 371
C-H: N#Cc1cccc(C(=O)O[CH]C2CC2)c1 + [H] (hydrogen atom) | 402
C-C: [CH2]OC(=O)c1cccc(C#N)c1 + [CH]1CC1 | 415
C-O: N#Cc1cccc([C]=O)c1 + [O]CC1CC1 | 424
C-C: N#Cc1c[c]ccc1 + O=[C]OCC1CC1 | 449
C-H: N#Cc1cccc(C(=O)OC[C]2CC2)c1 + [H] (hydrogen atom) | 450
C-H: N#Cc1cccc(C(=O)OCC2[CH]C2)c1 + [H] (hydrogen atom) | 457
C-H: N#Cc1c[c]cc(C(=O)OCC2CC2)c1 + [H] (hydrogen atom) | 475
C-H: N#Cc1cc[c]c(C(=O)OCC2CC2)c1 + [H] (hydrogen atom) | 479
C-H: N#Cc1[c]ccc(C(=O)OCC2CC2)c1 + [H] (hydrogen atom) | 480
C-H: N#Cc1[c]c(C(=O)OCC2CC2)ccc1 + [H] (hydrogen atom) | 483
C-C: [C]#N + O=C(OCC1CC1)c1c[c]ccc1 | 558

**N#Cc1cccc(C(=O)OCCN)c1**

C-C: [CH2]OC(=O)c1cccc(C#N)c1 + [CH2]N | 348
C-N: [CH2]COC(=O)c1cccc(C#N)c1 + [NH2] (amino radical) | 365
C-H: N#Cc1cccc(C(=O)OC[CH]N)c1 + [H] (hydrogen atom) | 372
C-O: N#Cc1cccc(C([O])=O)c1 + [CH2]CN | 385
C-H: N#Cc1cccc(C(=O)O[CH]CN)c1 + [H] (hydrogen atom) | 412
N-H: N#Cc1cccc(C(=O)OCC[NH])c1 + [H] (hydrogen atom) | 422
C-O: N#Cc1cccc([C]=O)c1 + NCC[O] | 424
C-C: N#Cc1c[c]ccc1 + NCCO[C]=O | 449
C-H: N#Cc1c[c]cc(C(=O)OCCN)c1 + [H] (hydrogen atom) | 476
C-H: N#Cc1[c]ccc(C(=O)OCCN)c1 + [H] (hydrogen atom) | 480
C-H: N#Cc1cc[c]c(C(=O)OCCN)c1 + [H] (hydrogen atom) | 480
C-H: N#Cc1[c]c(C(=O)OCCN)ccc1 + [H] (hydrogen atom) | 482
C-C: [C]#N + NCCOC(=O)c1c[c]ccc1 | 557

**N#Cc1cccc(C(=O)OCCO)c1**

C-C: [CH2]OC(=O)c1cccc(C#N)c1 + [CH2]O | 364
C-H: N#Cc1cccc(C(=O)OC[CH]O)c1 + [H] (hydrogen atom) | 382
C-O: N#Cc1cccc(C([O])=O)c1 + [CH2]CO | 383
C-O: [CH2]COC(=O)c1cccc(C#N)c1 + [OH] (hydroxyl radical) | 399
C-H: N#Cc1cccc(C(=O)O[CH]CO)c1 + [H] (hydrogen atom) | 415
C-O: N#Cc1cccc([C]=O)c1 + [O]CCO | 423
O-H: N#Cc1cccc(C(=O)OCC[O])c1 + [H] (hydrogen atom) | 446
C-C: N#Cc1c[c]ccc1 + O=[C]OCCO | 449
C-H: N#Cc1c[c]cc(C(=O)OCCO)c1 + [H] (hydrogen atom) | 476
C-H: N#Cc1cc[c]c(C(=O)OCCO)c1 + [H] (hydrogen atom) | 478
C-H: N#Cc1[c]ccc(C(=O)OCCO)c1 + [H] (hydrogen atom) | 480
C-H: N#Cc1[c]c(C(=O)OCCO)ccc1 + [H] (hydrogen atom) | 484
C-C: [C]#N + O=C(OCCO)c1c[c]ccc1 | 556

**N#Cc1cccc(C(=O)OCF)c1**

C-O: N#Cc1cccc(C([O])=O)c1 + [CH2]F | 396
C-O: N#Cc1cccc([C]=O)c1 + [O]CF | 399
C-H: N#Cc1cccc(C(=O)O[CH]F)c1 + [H] (hydrogen atom) | 425
C-C: N#Cc1c[c]ccc1 + O=[C]OCF | 448
C-H: N#Cc1c[c]cc(C(=O)OCF)c1 + [H] (hydrogen atom) | 476
C-F: [CH2]OC(=O)c1cccc(C#N)c1 + [F] (fluorine atom) | 479
C-H: N#Cc1cc[c]c(C(=O)OCF)c1 + [H] (hydrogen atom) | 479
C-H: N#Cc1[c]ccc(C(=O)OCF)c1 + [H] (hydrogen atom) | 480
C-H: N#Cc1[c]c(C(=O)OCF)ccc1 + [H] (hydrogen atom) | 484
C-C: [C]#N + O=C(OCF)c1c[c]ccc1 | 555